# Calculated conformers of NC(=O)c1cccc(NCBr)c1 (gas phase, atoms numbered as in the SMILES, hydrogens last, machine-learned potential, ±0.1 kcal/mol)

{"conformer": "1", "shape": "H13-N1-C2-O3 9°; N1-C2-C4-C5 157°; C7-C8-N9-C10 -173°; C8-N9-C10-Br11 67°", "relative_energy_kcal_per_mol": 0.00}
{"conformer": "2", "shape": "H13-N1-C2-O3 -161°; N1-C2-C4-C5 17°; C7-C8-N9-C10 10°; C8-N9-C10-Br11 68°", "relative_energy_kcal_per_mol": 0.22}
{"conformer": "3", "shape": "H13-N1-C2-O3 -10°; N1-C2-C4-C5 22°; C7-C8-N9-C10 -168°; C8-N9-C10-Br11 68°", "relative_energy_kcal_per_mol": 0.38}
{"conformer": "4", "shape": "H13-N1-C2-O3 -157°; N1-C2-C4-C5 -157°; C7-C8-N9-C10 10°; C8-N9-C10-Br11 69°", "relative_energy_kcal_per_mol": 1.03}
{"conformer": "5", "shape": "H13-N1-C2-O3 -159°; N1-C2-C4-C5 -159°; C7-C8-N9-C10 -174°; C8-N9-C10-Br11 69°", "relative_energy_kcal_per_mol": 1.05}